A molecule relaxed and distorted, calculated positions (Å). Atoms in the order of the SMILES, hydrogens last

## CN(/C=C\c1cccs1)C[SiH3]

5.403 eV higher:
atom x y z
C1 -1.904 -1.382 -1.621
N2 -0.936 -0.910 -0.705
C3 -0.822 -1.721 0.205
C4 -0.314 -1.520 1.439
C5 0.517 -0.228 1.877
C6 0.243 1.016 1.467
C7 1.204 1.999 2.287
C8 2.029 1.298 3.144
S9 1.772 -0.386 2.978
C10 0.288 -0.373 -1.398
Si11 0.387 1.231 -2.132
H12 -2.836 -1.512 -1.337
H13 -2.072 -0.404 -2.580
H14 -1.438 -2.177 -2.192
H15 -1.430 -2.604 0.194
H16 -0.209 -2.237 2.118
H17 -0.394 1.270 0.813
H18 1.118 2.961 2.056
H19 2.802 1.736 3.907
H20 0.724 -1.117 -2.089
H21 1.051 -0.223 -0.651
H22 -0.300 2.217 -1.495
H23 -0.717 1.238 -3.608
H24 1.560 1.658 -2.710

Relaxed:
atom x y z
C1 -1.896 -1.292 -1.796
N2 -0.968 -0.804 -0.788
C3 -0.870 -1.662 0.312
C4 -0.191 -1.464 1.459
C5 0.507 -0.266 1.892
C6 0.343 1.045 1.511
C7 1.171 1.944 2.232
C8 1.958 1.310 3.153
S9 1.690 -0.380 3.144
C10 0.306 -0.375 -1.376
Si11 0.209 1.257 -2.311
H12 -2.852 -1.520 -1.331
H13 -2.061 -0.525 -2.549
H14 -1.520 -2.192 -2.300
H15 -1.437 -2.584 0.224
H16 -0.206 -2.289 2.158
H17 -0.371 1.347 0.761
H18 1.179 3.012 2.079
H19 2.677 1.743 3.828
H20 0.709 -1.161 -2.031
H21 1.036 -0.235 -0.580
H22 -0.379 2.303 -1.453
H23 -0.612 1.142 -3.534
H24 1.579 1.645 -2.705